## Conformers (computed, isolated molecules, atoms numbered as in the SMILES, hydrogens last, ±0.004 eV)

### C=C[C@H]1C(=O)N[C@@H]1Cc1ccccc1

conformer	shape	ΔE (eV)
1	C1-C2-C3-C4 129°; N6-C7-C8-C9 65°; C7-C8-C9-C10 -93°	0.000
2	C1-C2-C3-C4 134°; N6-C7-C8-C9 -171°; C7-C8-C9-C10 -77°	0.025
3	C1-C2-C3-C4 179°; N6-C7-C8-C9 -168°; C7-C8-C9-C10 -73°	0.062

### COCCC(=N)Oc1ccccc1

conformer	shape	ΔE (eV)
1	C1-O2-C3-C4 177°; O2-C3-C4-C5 -62°; C3-C4-C5-N6 -61°; C4-C5-O7-C8 -172°; C5-O7-C8-C9 -109°	0.000
2	C1-O2-C3-C4 179°; O2-C3-C4-C5 68°; C3-C4-C5-N6 -21°; C4-C5-O7-C8 177°; C5-O7-C8-C9 -84°; hydrogen bond N6-H···O2 2.23 Å	0.003
3	C1-O2-C3-C4 -177°; O2-C3-C4-C5 59°; C3-C4-C5-N6 -121°; C4-C5-O7-C8 -170°; C5-O7-C8-C9 -113°	0.005
4	C1-O2-C3-C4 -180°; O2-C3-C4-C5 -67°; C3-C4-C5-N6 24°; C4-C5-O7-C8 -178°; C5-O7-C8-C9 108°; hydrogen bond N6-H···O2 2.19 Å	0.005
5	C1-O2-C3-C4 -179°; O2-C3-C4-C5 -179°; C3-C4-C5-N6 -111°; C4-C5-O7-C8 178°; C5-O7-C8-C9 -83°	0.012